# Computed torsional energies of N#Cc1cccc(CCl)c1 (gas phase, the rest relaxed at each angle, atoms numbered as in the SMILES, hydrogens last, ±0.4 kJ/mol)

{"c6_c7_c8_cl9_angle_degrees": -150, "torsional_energy_kj_per_mol": 3}
{"c6_c7_c8_cl9_angle_degrees": -120, "torsional_energy_kj_per_mol": 1}
{"c6_c7_c8_cl9_angle_degrees": -90, "torsional_energy_kj_per_mol": 0}
{"c6_c7_c8_cl9_angle_degrees": -60, "torsional_energy_kj_per_mol": 1}
{"c6_c7_c8_cl9_angle_degrees": -30, "torsional_energy_kj_per_mol": 3}
{"c6_c7_c8_cl9_angle_degrees": 0, "torsional_energy_kj_per_mol": 4}
{"c6_c7_c8_cl9_angle_degrees": 30, "torsional_energy_kj_per_mol": 3}
{"c6_c7_c8_cl9_angle_degrees": 60, "torsional_energy_kj_per_mol": 1}
{"c6_c7_c8_cl9_angle_degrees": 90, "torsional_energy_kj_per_mol": 0}
{"c6_c7_c8_cl9_angle_degrees": 120, "torsional_energy_kj_per_mol": 1}
{"c6_c7_c8_cl9_angle_degrees": 150, "torsional_energy_kj_per_mol": 3}
{"c6_c7_c8_cl9_angle_degrees": 180, "torsional_energy_kj_per_mol": 4}